Reaction thermochemistry, computed (gas phase, 298.15 K, machine-learned potential, ±0.6 kcal/mol):

| reaction | heat of reaction (kcal/mol) | Gibbs energy of reaction (kcal/mol) |
| --- | --- | --- |
| CC(C)O + O=C(O)CC1CC1 -> CC(C)OC(=O)CC1CC1 + O | -4.2 | -2.5 |
| CC(=O)OC(C)C + CC1CC1 -> CC(C)OC(=O)CC1CC1 + C | -2.1 | 0.6 |